# Bond strengths (calculated, isolated molecules, 298.15 K, ±0.6 kcal/mol)

## O=C(OCS)c1ccccc1

bond: radicals formed | bond dissociation enthalpy (kcal/mol)
C-O: O=[C]c1ccccc1 + [O]CS | 99.8
C-O: [O]C(=O)c1ccccc1 + [CH2]S | 83.2
C-S: [CH2]OC(=O)c1ccccc1 + [SH] | 74.3
C-C: O=[C]OCS + [c]1ccccc1 | 108.5
C-H: O=C(O[CH]S)c1ccccc1 + [H] | 96.6
S-H: O=C(OC[S])c1ccccc1 + [H] | 87.9
C-H: O=C(OCS)c1[c]cccc1 + [H] | 113.8
C-H: O=C(OCS)c1c[c]ccc1 + [H] | 113.0
C-H: O=C(OCS)c1cc[c]cc1 + [H] | 112.8

## CC(C)(CS(N)(=O)=O)c1cccc2cc(C(=O)O)ccc12

C-C: [CH3] + C[C](CS(N)(=O)=O)c1cccc2cc(C(=O)O)ccc12 | 74.1
C-C: C[C](C)c1cccc2cc(C(=O)O)ccc12 + [CH2]S(N)(=O)=O | 76.1
C-S: [CH2]C(C)(C)c1cccc2cc(C(=O)O)ccc12 + N[S](=O)=O | 72.5
N-S: CC(C)(C[S](=O)=O)c1cccc2cc(C(=O)O)ccc12 + [NH2] | 77.2
C-C: C[C](C)CS(N)(=O)=O + O=C(O)c1ccc2[c]cccc2c1 | 91.2
C-C: CC(C)(CS(N)(=O)=O)c1cccc2c[c]ccc12 + O=[C]O | 107.4
C-O: CC(C)(CS(N)(=O)=O)c1cccc2cc([C]=O)ccc12 + [OH] | 109.4
C-H: [CH2]C(C)(CS(N)(=O)=O)c1cccc2cc(C(=O)O)ccc12 + [H] | 100.8
C-H: CC(C)([CH]S(N)(=O)=O)c1cccc2cc(C(=O)O)ccc12 + [H] | 97.4
N-H: CC(C)(CS([NH])(=O)=O)c1cccc2cc(C(=O)O)ccc12 + [H] | 106.3
C-H: CC(C)(CS(N)(=O)=O)c1[c]ccc2cc(C(=O)O)ccc12 + [H] | 110.6
C-H: CC(C)(CS(N)(=O)=O)c1c[c]cc2cc(C(=O)O)ccc12 + [H] | 112.9
C-H: CC(C)(CS(N)(=O)=O)c1cc[c]c2cc(C(=O)O)ccc12 + [H] | 113.5
C-H: CC(C)(CS(N)(=O)=O)c1cccc2[c]c(C(=O)O)ccc12 + [H] | 114.0
O-H: CC(C)(CS(N)(=O)=O)c1cccc2cc(C([O])=O)ccc12 + [H] | 109.5
C-H: CC(C)(CS(N)(=O)=O)c1cccc2cc(C(=O)O)[c]cc12 + [H] | 114.1
C-H: CC(C)(CS(N)(=O)=O)c1cccc2cc(C(=O)O)c[c]c12 + [H] | 109.1

## CSc1cccc(CCC(C)C)c1

C-S: [CH3] + CC(C)CCc1cccc([S])c1 | 67.1
C-S: C[S] + CC(C)CCc1c[c]ccc1 | 86.3
C-C: CSc1c[c]ccc1 + [CH2]CC(C)C | 102.9
C-C: [CH2]c1cccc(SC)c1 + [CH2]C(C)C | 77.3
C-C: [CH2]Cc1cccc(SC)c1 + C[CH]C | 88.0
C-C: C[CH]CCc1cccc(SC)c1 + [CH3] | 88.5
C-H: [CH2]Sc1cccc(CCC(C)C)c1 + [H] | 93.8
C-H: CSc1[c]ccc(CCC(C)C)c1 + [H] | 112.4
C-H: CSc1c[c]cc(CCC(C)C)c1 + [H] | 112.2
C-H: CSc1cc[c]c(CCC(C)C)c1 + [H] | 113.1
C-H: CSc1cccc([CH]CC(C)C)c1 + [H] | 87.6
C-H: CSc1cccc(C[CH]C(C)C)c1 + [H] | 99.6
C-H: CSc1cccc(CC[C](C)C)c1 + [H] | 96.9
C-H: [CH2]C(C)CCc1cccc(SC)c1 + [H] | 101.3
C-H: CSc1[c]c(CCC(C)C)ccc1 + [H] | 112.2

## CC(C)CNc1cccc(C#N)c1

C-C: [CH3] + C[CH]CNc1cccc(C#N)c1 | 89.0
C-C: C[CH]C + [CH2]Nc1cccc(C#N)c1 | 80.1
C-N: [CH2]C(C)C + N#Cc1cccc([NH])c1 | 76.1
C-N: CC(C)C[NH] + N#Cc1c[c]ccc1 | 101.9
C-C: CC(C)CNc1c[c]ccc1 + [C]#N | 134.4
C-H: [CH2]C(C)CNc1cccc(C#N)c1 + [H] | 101.9
C-H: C[C](C)CNc1cccc(C#N)c1 + [H] | 97.5
C-H: CC(C)[CH]Nc1cccc(C#N)c1 + [H] | 91.8
N-H: CC(C)C[N]c1cccc(C#N)c1 + [H] | 89.7
C-H: CC(C)CNc1[c]ccc(C#N)c1 + [H] | 112.9
C-H: CC(C)CNc1c[c]cc(C#N)c1 + [H] | 113.0
C-H: CC(C)CNc1cc[c]c(C#N)c1 + [H] | 115.6
C-H: CC(C)CNc1[c]c(C#N)ccc1 + [H] | 114.2

## CC(C)c1ccc2cc(C(=O)O)oc2c1

C-C: [CH3] + C[CH]c1ccc2cc(C(=O)O)oc2c1 | 75.3
C-C: C[CH]C + O=C(O)c1cc2cc[c]cc2o1 | 101.3
C-C: CC(C)c1ccc2c[c]oc2c1 + O=[C]O | 112.0
C-O: CC(C)c1ccc2cc([C]=O)oc2c1 + [OH] | 108.5
C-H: [CH2]C(C)c1ccc2cc(C(=O)O)oc2c1 + [H] | 101.6
C-H: C[C](C)c1ccc2cc(C(=O)O)oc2c1 + [H] | 85.8
C-H: CC(C)c1[c]cc2cc(C(=O)O)oc2c1 + [H] | 112.7
C-H: CC(C)c1c[c]c2cc(C(=O)O)oc2c1 + [H] | 113.5
C-H: CC(C)c1ccc2[c]c(C(=O)O)oc2c1 + [H] | 120.8
O-H: CC(C)c1ccc2cc(C([O])=O)oc2c1 + [H] | 110.3
C-H: CC(C)c1[c]c2oc(C(=O)O)cc2cc1 + [H] | 114.9

## NC(=O)COC(=O)C(O)C(=O)O

C-N: [NH2] + O=[C]COC(=O)C(O)C(=O)O | 104.0
C-C: N[C]=O + [CH2]OC(=O)C(O)C(=O)O | 90.0
C-O: [CH2]C(N)=O + [O]C(=O)C(O)C(=O)O | 90.9
C-O: NC(=O)C[O] + O=[C]C(O)C(=O)O | 102.0
C-C: NC(=O)CO[C]=O + O=C(O)[CH]O | 78.2
C-O: NC(=O)COC(=O)[CH]C(=O)O + [OH] | 90.9
C-C: NC(=O)COC(=O)[CH]O + O=[C]O | 77.2
C-O: NC(=O)COC(=O)C(O)[C]=O + [OH] | 111.6
N-H: [NH]C(=O)COC(=O)C(O)C(=O)O + [H] | 117.1
C-H: NC(=O)[CH]OC(=O)C(O)C(=O)O + [H] | 96.4
C-H: NC(=O)COC(=O)[C](O)C(=O)O + [H] | 83.5
O-H: NC(=O)COC(=O)C([O])C(=O)O + [H] | 112.7
O-H: NC(=O)COC(=O)C(O)C([O])=O + [H] | 113.8

## COC1CCNCN1

C-O: [CH3] + [O]C1CCNCN1 | 83.6
C-O: C[O] + [CH]1CCNCN1 | 84.3
C-H: [CH2]OC1CCNCN1 + [H] | 96.1
C-H: CO[C]1CCNCN1 + [H] | 94.3
C-H: COC1[CH]CNCN1 + [H] | 101.7
C-H: COC1C[CH]NCN1 + [H] | 92.2
N-H: COC1CC[N]CN1 + [H] | 96.2
C-H: COC1CCN[CH]N1 + [H] | 93.3
N-H: COC1CCNC[N]1 + [H] | 96.0

## COC(=O)C1CCCC(CN)C1

C-O: [CH3] + NCC1CCCC(C([O])=O)C1 | 86.7
C-O: C[O] + NCC1CCCC([C]=O)C1 | 99.9
C-C: CO[C]=O + NCC1C[CH]CCC1 | 92.8
C-C: COC(=O)C1C[CH]CCC1 + [CH2]N | 81.5
C-N: [CH2]C1CCCC(C(=O)OC)C1 + [NH2] | 85.8
C-H: [CH2]OC(=O)C1CCCC(CN)C1 + [H] | 99.2
C-H: COC(=O)[C]1CCCC(CN)C1 + [H] | 90.9
C-H: COC(=O)C1[CH]CCC(CN)C1 + [H] | 99.8
C-H: COC(=O)C1C[CH]CC(CN)C1 + [H] | 99.1
C-H: COC(=O)C1CC[CH]C(CN)C1 + [H] | 99.3
C-H: COC(=O)C1CCC[C](CN)C1 + [H] | 97.7
C-H: COC(=O)C1CCCC([CH]N)C1 + [H] | 92.3
N-H: COC(=O)C1CCCC(C[NH])C1 + [H] | 99.5
C-H: COC(=O)C1[CH]C(CN)CCC1 + [H] | 99.6